Conformers of CO/C=C/C=C/CC(=O)O (computed, isolated molecules, atoms numbered as in the SMILES, hydrogens last, ±0.4 kJ/mol)

| conformer | shape | energy above the lowest (kJ/mol) |
| --- | --- | --- |
| 1 | C1-O2-C3-C4 0°; C3-C4-C5-C6 179°; C5-C6-C7-C8 126°; C6-C7-C8-O9 11°; C7-C8-O10-H20 -179° | 0.0 |
| 2 | C1-O2-C3-C4 0°; C3-C4-C5-C6 -180°; C5-C6-C7-C8 115°; C6-C7-C8-O9 -120°; C7-C8-O10-H20 -179° | 1.0 |
| 3 | C1-O2-C3-C4 -173°; C3-C4-C5-C6 179°; C5-C6-C7-C8 128°; C6-C7-C8-O9 11°; C7-C8-O10-H20 -179° | 8.8 |
| 4 | C1-O2-C3-C4 169°; C3-C4-C5-C6 -180°; C5-C6-C7-C8 126°; C6-C7-C8-O9 12°; C7-C8-O10-H20 -178° | 8.8 |
| 5 | C1-O2-C3-C4 -173°; C3-C4-C5-C6 180°; C5-C6-C7-C8 -122°; C6-C7-C8-O9 -57°; C7-C8-O10-H20 -180° | 10.3 |